Calculated positions (bohr) and forces (hartree/bohr, ±0.00018), a distorted molecule. Atoms in the order of the SMILES, hydrogens last

ClC(Cl)c1ccccc1

Energy above the relaxed shape: 0.0082 hartree

atom x y z Fx Fy Fz
Cl1 -0.633 -4.497 4.173 0.0028 0.0005 0.0106
C2 -0.763 -3.887 0.915 -0.0391 -0.0216 -0.0135
Cl3 1.261 -6.055 -0.698 0.0011 0.0044 -0.0004
C4 -0.300 -1.222 0.280 0.0436 0.0179 0.0075
C5 2.106 -0.130 0.810 -0.0132 0.0038 -0.0094
C6 2.557 2.381 0.160 -0.0451 -0.0273 0.0010
C7 0.587 3.781 -0.927 0.0283 0.0348 -0.0090
C8 -1.710 2.770 -1.473 -0.0159 -0.0135 0.0004
C9 -2.112 0.256 -0.821 -0.0307 -0.0156 -0.0063
H10 -2.743 -4.431 0.332 0.0238 0.0060 0.0054
H11 3.560 -1.266 1.664 0.0025 -0.0021 0.0023
H12 4.234 3.258 0.639 0.0330 0.0149 0.0053
H13 1.002 5.758 -1.461 -0.0046 -0.0125 0.0052
H14 -3.249 3.793 -2.359 0.0060 0.0027 0.0017
H15 -3.949 -0.650 -1.176 0.0074 0.0077 -0.0007